**Electron affinities of radicals, computed (isolated molecules, 298.15 K, ±2 kJ/mol)**

radical: anion | electron affinity (kJ/mol)
[O]N=C(Cc1ccccc1)Cc1ccco1: [O-]N=C(Cc1ccccc1)Cc1ccco1 | 184
[O]N=C(CC1CCC1)c1ccc(F)cc1: [O-]N=C(CC1CCC1)c1ccc(F)cc1 | 198
[O]N=C(F)CCl: [O-]N=C(F)CCl | 222
[O]N=C(Cc1ccc(F)cc1)B(O)O: [O-]N=C(Cc1ccc(F)cc1)B(O)O | 224
[O]N=C(Cc1ccc(F)cc1)c1ccc(F)cc1: [O-]N=C(Cc1ccc(F)cc1)c1ccc(F)cc1 | 224
[O]N=C(Cl)CS: [O-]N=C(Cl)CS | 225
[O]N=C(CCl)CCCl: [O-]N=C(CCl)CCCl | 226
[O]N=C(CO)c1cccs1: [O-]N=C(CO)c1cccs1 | 236
[O]N=C(CC1CO1)c1ccncc1: [O-]N=C(CC1CO1)c1ccncc1 | 237
[O]CC(=NO)c1cccs1: [O-]CC(=NO)c1cccs1 | 239
ON=C(Cl)C[S]: ON=C(Cl)C[S-] | 245
[O]N=C(COC(F)(F)F)B(O)O: [O-]N=C(COC(F)(F)F)B(O)O | 269
[O]C(CO)=NO: [O-]C(CO)=NO | 285
[O]B(O)CC(=NO)C1CCC1: [O-]B(O)CC(=NO)C1CCC1 | 351
[O]B(O)C(COC(F)(F)F)=NO: [O-]B(O)C(COC(F)(F)F)=NO | 424